## Geometry and vibrations, computed (isolated molecules, Å, at the energy minimum)

### C=C[C@@H]1CC[C@@](/C=C/c2nsc(SC)c2NC)(C(N)=O)[C@@H]2C[C@H]12, C17H23N3OS2

46
C17H23N3OS2
C 0.388 1.740 -4.616
H 0.766 3.062 3.751
H 0.469 1.315 -5.606
C 0.176 2.964 -1.972
H -1.562 1.275 1.190
C -1.998 -3.429 1.956
C 1.754 1.647 0.068
C -1.002 -2.722 1.315
H 0.094 -1.874 -0.995
N 0.038 -3.280 0.564
N -2.189 -0.984 2.317
H 2.694 0.641 -1.590
H 2.260 2.900 -2.287
C 0.018 -2.950 -0.864
H 0.247 1.547 3.080
H 0.985 0.287 -1.436
C 0.632 3.056 1.727
O 0.923 4.225 1.565
C -1.358 -5.612 3.463
H -0.895 -3.291 -1.360
H 2.309 1.147 -4.060
H 0.775 -0.666 0.834
H 0.009 -4.287 0.677
H -1.073 1.156 -1.666
S -3.015 -2.323 2.775
C 1.420 2.198 -2.351
H -1.439 -6.693 3.553
C 1.727 1.084 -1.346
H -0.311 -5.328 3.401
H 2.414 2.517 0.080
C 1.400 1.656 -3.752
C -1.153 -1.321 1.561
H -1.826 -5.140 4.322
C -0.336 2.934 -0.554
C -0.541 0.988 0.958
S -2.233 -5.158 1.943
H 0.879 -3.412 -1.342
C 0.364 2.114 0.536
H 2.162 0.928 0.779
N 0.602 2.476 2.952
C -0.216 -0.304 1.081
H 0.065 3.912 -2.481
H -0.753 3.864 -0.197
H -0.538 2.232 -4.356
H -2.034 2.670 -1.971
C -1.098 2.237 -1.649

Frequencies (harmonic, cm-1): 13, 26, 36, 37, 49, 60, 71, 99, 102, 120, 136, 144, 150, 156, 175, 184, 201, 220, 256, 264, 274, 293, 312, 321, 332, 354, 374, 400, 410, 431, 449, 461, 502, 526, 568, 580, 595, 603, 630, 638, 661, 668, 717, 743, 763, 767, 784, 815, 848, 859, 864, 878, 917, 936, 938, 946, 972, 978, 987, 994, 1006, 1014, 1023, 1024, 1027, 1060, 1065, 1076, 1078, 1105, 1125, 1135, 1149, 1156, 1167, 1181, 1192, 1210, 1234, 1249, 1267, 1312, 1324, 1330, 1334, 1352, 1355, 1362, 1375, 1377, 1384, 1406, 1427, 1445, 1453, 1465, 1472, 1489, 1491, 1495, 1502, 1504, 1509, 1521, 1584, 1618, 1689, 1694, 1758, 2990, 3012, 3037, 3039, 3052, 3080, 3088, 3106, 3129, 3135, 3145, 3146, 3150, 3153, 3154, 3157, 3177, 3187, 3223, 3242, 3509, 3595, 3734
Zero-point energy: 10.315 eV
Entropy at 298.15 K (vibrations below 60 cm^-1 counted as 60): 693.0 J/(mol K)
Rotational constants (GHz): 0.372, 0.116, 0.099

### C=C[C@@H]1CC[C@@](/C=C/c2nsc(SC)c2NC)(C(N)=O)[C@H]2C[C@@H]12, C17H23N3OS2

46
C17H23N3OS2
C 0.955 0.543 2.528
C -0.487 0.942 2.805
H -2.310 -4.171 -5.003
H -0.890 -4.580 -5.987
C 3.080 1.192 1.419
H 2.188 -2.641 -1.228
S -0.323 -4.573 -3.694
H 1.043 -2.243 -3.337
C 0.016 3.497 1.190
C -1.488 -0.089 0.798
C -0.475 2.199 0.621
H 1.978 2.414 2.738
H -1.058 -2.942 -5.320
H -1.008 0.148 3.343
C 1.850 -1.655 -1.559
C -0.972 -0.461 -0.378
S -2.417 -3.807 -1.603
N 0.743 -1.732 -2.516
H 1.540 -1.091 -0.682
C -1.244 1.223 1.497
C 1.006 2.424 0.829
H -0.826 2.247 -0.402
H -0.305 0.193 -0.926
H -3.460 1.087 0.152
C -1.250 -1.752 -1.008
H -0.046 4.374 0.563
H 1.437 0.203 3.445
C -2.584 1.902 1.834
H -0.162 3.675 2.241
H 1.579 2.600 -0.072
H -4.452 2.166 1.078
C 4.273 1.527 1.908
N -3.555 1.753 0.896
C -0.424 -2.327 -2.025
H -2.122 -0.796 1.325
H 0.971 -0.299 1.831
H -0.535 1.827 3.439
H 5.186 1.119 1.498
C -0.971 -3.513 -2.470
H 2.681 -1.130 -2.025
H 4.363 2.220 2.734
H 3.023 0.494 0.587
O -2.739 2.582 2.830
N -2.332 -2.449 -0.691
C -1.247 -3.997 -5.141
C 1.769 1.699 1.938

Frequencies (harmonic, cm-1): 16, 29, 33, 45, 51, 55, 72, 80, 94, 109, 120, 143, 149, 158, 165, 184, 216, 227, 260, 266, 274, 276, 294, 301, 326, 345, 379, 404, 411, 430, 448, 458, 487, 504, 546, 575, 582, 589, 634, 647, 670, 675, 714, 719, 758, 777, 791, 814, 852, 863, 868, 883, 904, 926, 935, 960, 977, 978, 994, 1003, 1007, 1013, 1019, 1022, 1050, 1059, 1066, 1076, 1085, 1091, 1114, 1142, 1154, 1168, 1182, 1186, 1198, 1213, 1238, 1242, 1277, 1303, 1319, 1320, 1328, 1335, 1352, 1354, 1357, 1377, 1383, 1403, 1421, 1445, 1463, 1465, 1472, 1489, 1490, 1494, 1497, 1503, 1511, 1521, 1584, 1621, 1692, 1696, 1758, 3011, 3020, 3028, 3050, 3052, 3084, 3103, 3104, 3124, 3139, 3142, 3142, 3143, 3148, 3150, 3154, 3158, 3176, 3233, 3234, 3509, 3595, 3733
Zero-point energy: 10.305 eV
Entropy at 298.15 K (vibrations below 60 cm^-1 counted as 60): 698.7 J/(mol K)
Rotational constants (GHz): 0.350, 0.122, 0.100

### C=C[C@@H]1CC[C@@H](/C=N\c2cncnn2)[C@@H](C(C)C)C1, C15H22N4

41
C15H22N4
C -0.296 -2.781 0.146
C 0.662 -1.795 -0.507
C -0.801 1.505 1.012
N 1.038 0.005 -3.359
N -1.158 0.294 -2.550
C 0.576 -2.640 2.482
H -2.020 -0.616 -1.004
C -0.023 0.786 -3.193
H 0.737 0.101 1.482
C 2.004 1.721 -4.518
H -0.952 2.691 -3.635
N 0.961 2.564 -4.409
H 0.908 0.287 -0.880
H -1.228 -2.832 -0.422
C -0.067 2.078 -3.748
H -1.283 -0.653 2.682
H -1.781 1.495 0.519
C -0.220 0.083 0.950
H -1.348 3.002 2.474
H 1.917 -2.152 4.024
N 2.080 0.489 -4.045
H -2.120 -0.914 1.178
C -1.078 -0.231 -1.387
H 1.098 2.495 0.693
H 1.043 -3.611 2.337
H -1.732 1.367 2.988
C -0.609 -2.378 1.591
C 0.085 2.514 0.285
C -1.002 1.969 2.453
H -0.306 3.523 0.413
C 0.120 -0.356 -0.491
H 0.884 -2.080 -1.534
H -1.410 -3.034 1.949
H 2.872 2.075 -5.054
H 0.666 -0.859 3.626
H 0.134 -3.784 0.128
H 1.608 -1.795 0.042
C -1.130 -0.940 1.643
H -0.057 1.924 2.999
H 0.151 2.322 -0.785
C 1.075 -1.839 3.423

Frequencies (harmonic, cm-1): 32, 39, 55, 58, 84, 91, 111, 131, 160, 189, 205, 227, 250, 256, 318, 332, 351, 379, 385, 391, 423, 423, 442, 477, 501, 537, 573, 622, 626, 643, 694, 727, 782, 798, 822, 839, 874, 884, 912, 927, 934, 935, 940, 971, 974, 978, 993, 1006, 1025, 1029, 1036, 1052, 1073, 1077, 1094, 1121, 1144, 1152, 1165, 1172, 1193, 1202, 1211, 1235, 1256, 1279, 1287, 1310, 1319, 1327, 1349, 1354, 1355, 1373, 1378, 1386, 1392, 1401, 1406, 1408, 1422, 1431, 1452, 1459, 1491, 1495, 1499, 1504, 1510, 1514, 1524, 1539, 1609, 1689, 1700, 2996, 3003, 3017, 3027, 3029, 3031, 3033, 3036, 3074, 3091, 3092, 3099, 3102, 3104, 3116, 3119, 3127, 3128, 3150, 3182, 3214, 3236
Zero-point energy: 9.652 eV
Entropy at 298.15 K (vibrations below 60 cm^-1 counted as 60): 573.9 J/(mol K)
Rotational constants (GHz): 0.666, 0.232, 0.199

### C=C[C@@H]1CC[C@@](C=O)(C(F)(F)F)C[C@@H]1C(=O)Nc1ccccc1, C17H18F3NO2

41
C17H18F3NO2
C -0.214 -2.576 0.447
H 0.935 -6.263 0.732
C 0.902 2.596 -1.027
H -1.213 -3.197 -1.350
C -0.345 2.313 1.178
C -0.594 -3.511 -0.518
C -2.279 0.455 -1.599
F 2.821 4.061 0.505
H 0.424 3.542 -1.287
C -2.065 -0.290 -2.685
C 0.585 -2.972 1.520
C 0.988 -4.301 1.607
H -0.044 1.626 -2.681
H 0.615 0.509 -1.495
H -2.855 -0.901 -3.099
H -0.486 -5.543 -1.172
C -1.128 1.143 0.577
C -0.495 -0.176 1.051
H -2.124 1.151 1.032
C -0.184 -4.831 -0.417
O 2.571 0.713 0.130
C 0.078 1.451 -1.612
H -3.261 0.428 -1.136
H 0.880 -2.252 2.262
H -1.740 2.373 -1.012
H -1.109 -0.309 -3.189
H -0.932 3.223 1.046
C -1.288 1.374 -0.942
F 1.736 3.825 2.350
O 0.095 -0.212 2.120
H 1.609 -4.602 2.439
H -0.208 2.151 2.245
C 2.011 1.427 0.922
F 0.842 4.885 0.705
C 1.022 2.522 0.498
C 0.612 -5.235 0.650
H 2.187 1.340 2.003
H -1.185 -1.108 -0.602
H 1.899 2.595 -1.463
N -0.669 -1.256 0.251
C 1.606 3.832 1.017

Frequencies (harmonic, cm-1): 13, 22, 43, 67, 72, 91, 101, 118, 135, 145, 176, 204, 211, 245, 261, 276, 285, 312, 321, 343, 386, 390, 412, 417, 440, 482, 489, 515, 520, 565, 568, 584, 601, 624, 625, 666, 698, 705, 728, 756, 767, 785, 828, 847, 852, 892, 900, 921, 929, 952, 958, 981, 984, 1004, 1005, 1016, 1031, 1037, 1051, 1052, 1082, 1091, 1109, 1123, 1149, 1173, 1188, 1194, 1200, 1218, 1237, 1245, 1260, 1280, 1285, 1304, 1320, 1329, 1334, 1345, 1355, 1360, 1369, 1390, 1396, 1414, 1428, 1458, 1478, 1484, 1495, 1508, 1535, 1592, 1653, 1653, 1683, 1724, 1776, 2978, 3005, 3021, 3050, 3050, 3063, 3097, 3116, 3130, 3131, 3152, 3166, 3187, 3197, 3210, 3240, 3262, 3565
Zero-point energy: 8.880 eV
Entropy at 298.15 K (vibrations below 60 cm^-1 counted as 60): 616.8 J/(mol K)
Rotational constants (GHz): 0.487, 0.159, 0.137

### C=C[C@@H]1CC[C@@](C=O)(C(F)(F)F)C[C@H]1C(=O)Nc1ccccc1, C17H18F3NO2

41
C17H18F3NO2
H 5.052 -2.913 -2.387
C 0.710 0.363 -0.317
C 0.246 0.029 2.578
H -1.560 1.535 -0.877
C 1.284 0.724 3.040
C 3.563 0.499 -1.321
H -0.717 -1.120 0.332
F -5.402 0.792 -0.635
O 1.029 1.533 -0.424
C 4.644 -1.957 -2.090
H -1.637 -0.041 -1.668
H 3.139 1.443 -1.028
H -2.306 0.769 3.171
C -3.276 0.862 1.255
H 1.099 -1.601 -0.556
F -3.928 2.260 -1.187
C 2.807 -0.667 -1.200
F -4.101 0.432 -2.312
C -4.146 0.948 -1.079
H 5.440 1.323 -1.915
H -4.527 -1.404 0.329
C 4.858 0.417 -1.826
H -4.270 0.648 1.651
H 1.428 1.760 2.763
H -3.183 1.946 1.184
C -2.201 0.315 2.185
C -0.794 0.579 1.651
C -3.528 -1.204 -0.096
H -2.334 -0.764 2.322
H 2.762 -2.795 -1.496
C -1.728 0.470 -0.709
H 2.015 0.274 3.696
C -0.645 -0.034 0.249
C 3.354 -1.892 -1.587
O -2.814 -2.107 -0.451
H 6.412 -0.847 -2.603
N 1.499 -0.688 -0.681
C -3.139 0.271 -0.157
H -0.642 1.657 1.549
C 5.406 -0.799 -2.211
H 0.132 -1.015 2.860

Frequencies (harmonic, cm-1): 13, 27, 38, 55, 65, 70, 77, 88, 122, 136, 163, 182, 204, 218, 250, 265, 272, 295, 310, 324, 350, 359, 384, 413, 429, 462, 475, 501, 518, 548, 554, 572, 583, 599, 625, 677, 703, 719, 742, 765, 771, 786, 836, 847, 866, 884, 909, 922, 940, 948, 961, 985, 996, 1006, 1012, 1016, 1018, 1021, 1051, 1069, 1094, 1109, 1112, 1126, 1164, 1173, 1177, 1196, 1199, 1207, 1230, 1240, 1266, 1268, 1297, 1311, 1320, 1326, 1330, 1344, 1355, 1363, 1368, 1386, 1396, 1414, 1427, 1466, 1475, 1488, 1497, 1505, 1534, 1570, 1646, 1653, 1692, 1747, 1781, 2952, 3014, 3042, 3048, 3056, 3062, 3085, 3098, 3112, 3125, 3148, 3165, 3187, 3197, 3211, 3240, 3256, 3632
Zero-point energy: 8.857 eV
Entropy at 298.15 K (vibrations below 60 cm^-1 counted as 60): 635.3 J/(mol K)
Rotational constants (GHz): 0.480, 0.129, 0.119

### C=C[C@@H]1CC[C@](C=O)(C(F)(F)F)C[C@@H]1C(=O)Nc1ccccc1, C17H18F3NO2

41
C17H18F3NO2
H -0.746 0.480 3.986
H -2.468 -0.489 2.661
C 0.318 0.005 2.212
C 0.695 -0.449 -0.676
H -3.778 0.566 2.154
H 0.173 1.698 0.974
C -0.441 0.818 1.195
H 0.704 -0.639 4.172
C -2.804 0.169 1.861
H -1.154 -1.846 0.699
H -4.760 0.448 -0.084
F -4.995 -1.567 1.398
H 4.946 2.561 -3.285
H 5.330 -1.615 -2.434
H 6.292 0.476 -3.343
F -3.206 -2.689 1.811
C 3.265 1.628 -2.352
H -1.053 0.758 -0.859
H 3.056 -1.639 -1.474
H 1.158 -0.562 1.825
C -2.954 -0.674 0.581
C 3.474 -0.728 -1.867
H -1.712 1.866 2.601
C 4.754 -0.701 -2.412
C 0.073 -0.050 3.521
H 2.680 2.540 -2.327
C -3.792 -1.905 0.906
H -2.195 2.014 0.928
N 1.424 0.523 -1.303
O -3.344 0.482 -1.509
H -1.741 -1.605 -0.938
C -1.600 -1.116 0.025
C -0.636 0.054 -0.136
C -3.756 0.145 -0.428
F -4.012 -2.647 -0.185
C 4.542 1.639 -2.892
C -1.809 1.309 1.669
H 0.978 1.420 -1.390
C 5.296 0.471 -2.924
C 2.724 0.448 -1.836
O 1.075 -1.595 -0.525

Frequencies (harmonic, cm-1): 15, 29, 43, 58, 62, 67, 78, 102, 121, 140, 152, 187, 201, 218, 254, 258, 283, 312, 324, 343, 348, 382, 384, 413, 431, 436, 500, 516, 528, 543, 569, 577, 587, 607, 625, 668, 703, 711, 745, 766, 785, 789, 836, 846, 850, 876, 896, 921, 929, 942, 966, 979, 984, 985, 1006, 1014, 1020, 1027, 1050, 1056, 1086, 1107, 1110, 1126, 1140, 1173, 1181, 1198, 1202, 1207, 1222, 1253, 1254, 1266, 1291, 1303, 1328, 1333, 1345, 1355, 1359, 1362, 1373, 1387, 1403, 1417, 1432, 1460, 1473, 1486, 1500, 1507, 1534, 1568, 1645, 1653, 1690, 1751, 1781, 2949, 3004, 3034, 3055, 3062, 3074, 3087, 3113, 3125, 3150, 3158, 3163, 3187, 3197, 3211, 3239, 3257, 3625
Zero-point energy: 8.864 eV
Entropy at 298.15 K (vibrations below 60 cm^-1 counted as 60): 632.9 J/(mol K)
Rotational constants (GHz): 0.553, 0.122, 0.118